# Calculated enthalpies of homolysis (gas phase, 298.15 K, ±0.019 eV)

## C=COCC1CCC1

bond	radicals formed	enthalpy of homolysis (eV)
C-O	C=C[O] + [CH2]C1CCC1	2.834
C-C	[CH2]OC=C + [CH]1CCC1	3.891
C-H	C=CO[CH]C1CCC1 + hydrogen atom, [H]	4.158
C-H	C=COC[C]1CCC1 + hydrogen atom, [H]	4.312
C-H	C=COCC1C[CH]C1 + hydrogen atom, [H]	4.329
C-H	C=COCC1[CH]CC1 + hydrogen atom, [H]	4.351
C-O	vinyl radical, [CH]=C + [O]CC1CCC1	4.365
C-H	C=[C]OCC1CCC1 + hydrogen atom, [H]	4.750
C-H	[CH]=COCC1CCC1 + hydrogen atom, [H]	4.899

## C=COCC=O

bond	radicals formed	enthalpy of homolysis (eV)
C-O	C=C[O] + [CH2]C=O	2.445
C-C	[CH2]OC=C + formyl radical, [CH]=O	3.463
C-H	C=CO[CH]C=O + hydrogen atom, [H]	3.733
C-H	C=COC[C]=O + hydrogen atom, [H]	3.896
C-O	vinyl radical, [CH]=C + [O]CC=O	4.370
C-H	C=[C]OCC=O + hydrogen atom, [H]	4.799
C-H	[CH]=COCC=O + hydrogen atom, [H]	4.894